Electron affinities of radicals, computed (gas phase, 298.15 K, ±0.5 kcal/mol):

radical: anion | electron affinity (kcal/mol)
CCC1=CC(N(C(C)NC)S(=O)(=O)c2nnsn2)=C(CCO)[N]1: CCc1cc(N(C(C)NC)S(=O)(=O)c2nnsn2)c(CCO)[n-]1 | 66.3
C[C](C(=O)O)c1ccc(C#N)cc1: C[C-](C(=O)O)c1ccc(C#N)cc1 | 55.1
CC(C([O])=O)c1ccc(C#N)cc1: CC(C(=O)[O-])c1ccc(C#N)cc1 | 91.2
C=CCC[C](CSC)S(C)(=O)=O: C=CCC[C-](CSC)S(C)(=O)=O | 50.8
[CH2]S(=O)(=O)C(CCC=C)CSC: C=CCCC(CSC)S([CH2-])(=O)=O | 56.8
CN(C)CCCCC[S]: CN(C)CCCCC[S-] | 47.6
C[C](CCCl)S(C)(=O)=O: C[C-](CCCl)S(C)(=O)=O | 47.5
[CH2]S(=O)(=O)C(C)CCCl: [CH2-]S(=O)(=O)C(C)CCCl | 57.2